Distorted molecules, calculated forces (kJ/mol/nm, ±9) and positions (nm). Atoms in the order of the SMILES, hydrogens last

# CC(=O)CC[C@H](CCl)N=O

Energy above the relaxed shape: 146.4 kJ/mol

C1: force (-1165, 1426, -1492); at (0.0691, 0.1006, 0.2814)
C2: force (3789, -985, 2058); at (-0.0236, 0.0590, 0.1629)
O3: force (-2571, 1698, -633); at (-0.1198, 0.1134, 0.1245)
C4: force (-2159, -3070, -548); at (0.0315, -0.0633, 0.0989)
C5: force (-346, 3192, 2519); at (-0.0478, -0.0955, -0.0330)
C6: force (-315, 1311, -379); at (-0.0091, 0.0010, -0.1421)
C7: force (726, 751, 2215); at (-0.1096, -0.0125, -0.2634)
Cl8: force (217, 1300, -1237); at (-0.0603, 0.0924, -0.3891)
N9: force (4494, 2461, 1024); at (0.1240, -0.0460, -0.1807)
O10: force (-5198, -2756, -1724); at (0.2298, 0.0257, -0.1348)
H11: force (533, -381, 350); at (0.0826, 0.0148, 0.3436)
H12: force (74, -192, 27); at (0.0240, 0.1834, 0.3366)
H13: force (-260, -535, 636); at (0.1602, 0.1390, 0.2307)
H14: force (262, 321, -178); at (0.1389, -0.0699, 0.0922)
H15: force (538, 1309, -500); at (0.0016, -0.1522, 0.1663)
H16: force (263, 505, -57); at (-0.1546, -0.0844, -0.0089)
H17: force (890, -3201, -1232); at (-0.0438, -0.1934, -0.0554)
H18: force (-206, -1572, -634); at (-0.0045, 0.1094, -0.1033)
H19: force (304, 205, 8); at (-0.2115, 0.0084, -0.2297)
H20: force (130, -1787, -225); at (-0.1080, -0.1070, -0.3071)

# C#CCC(=O)SCOC

Energy above the relaxed shape: 347.8 kJ/mol

C1: force (-4788, -6985, -5315); at (0.2077, 0.0502, 0.3214)
C2: force (2271, 3960, 2288); at (0.1433, -0.0379, 0.2515)
C3: force (-4063, 105, 3933); at (0.0720, -0.1388, 0.1657)
C4: force (3531, 5803, 2847); at (-0.0277, -0.1060, 0.0562)
O5: force (-1767, -2484, -2247); at (-0.0713, -0.1689, -0.0284)
S6: force (-2136, -1598, -2486); at (-0.0319, 0.0944, 0.0668)
C7: force (-1609, 536, -76); at (-0.1495, 0.1063, -0.0885)
O8: force (-7491, 7295, 6377); at (-0.0804, 0.1385, -0.2151)
C9: force (5705, -7942, -7005); at (-0.0061, 0.0510, -0.2534)
H10: force (1338, 2270, 1609); at (0.2473, 0.1275, 0.3704)
H11: force (2075, 1195, -1101); at (-0.0094, -0.1989, 0.2367)
H12: force (2314, -2584, -1254); at (0.1348, -0.2106, 0.1355)
H13: force (1899, -918, -412); at (-0.2312, 0.1864, -0.0680)
H14: force (1756, 1215, 321); at (-0.2152, 0.0102, -0.1023)
H15: force (153, -33, 1138); at (-0.0585, -0.0421, -0.2920)
H16: force (810, -47, 1593); at (0.0231, 0.0803, -0.3616)
H17: force (1, 214, -209); at (0.0790, 0.0205, -0.1901)

# C=C(C)CC[C@H](Cl)CC(C)=O

Energy above the relaxed shape: 28.8 kJ/mol

C1: force (-85, 1713, 715); at (0.2066, -0.2170, 0.0423)
C2: force (878, -1099, 132); at (0.1094, -0.2405, -0.0476)
C3: force (1139, 578, -314); at (0.0947, -0.3782, -0.1107)
C4: force (178, 1499, 1711); at (0.0105, -0.1419, -0.0967)
C5: force (-759, -1175, 636); at (0.0245, 0.0004, -0.0346)
C6: force (-285, 134, 146); at (-0.0815, 0.0956, -0.0851)
Cl7: force (-63, 135, -41); at (-0.0528, 0.1250, -0.2606)
C8: force (-1192, -346, -924); at (-0.0783, 0.2306, -0.0115)
C9: force (422, 688, 110); at (-0.1306, 0.2205, 0.1287)
C10: force (-1015, 1235, -968); at (-0.1132, 0.3422, 0.2149)
O11: force (-591, -929, 433); at (-0.1840, 0.1211, 0.1688)
H12: force (-129, -1544, -825); at (0.2166, -0.1145, 0.0922)
H13: force (-395, 32, -279); at (0.2798, -0.2905, 0.0762)
H14: force (-374, 172, -239); at (0.1711, -0.4464, -0.0699)
H15: force (-491, -252, 52); at (-0.0033, -0.4178, -0.0920)
H16: force (-135, -166, 665); at (0.1089, -0.3695, -0.2209)
H17: force (-476, -172, -63); at (-0.0879, -0.1783, -0.0711)
H18: force (43, -73, -1137); at (0.0161, -0.1323, -0.2019)
H19: force (-101, -45, -641); at (0.0151, -0.0061, 0.0761)
H20: force (712, 343, -321); at (0.1217, 0.0402, -0.0534)
H21: force (598, 421, 91); at (-0.1818, 0.0485, -0.0800)
H22: force (217, -344, 249); at (-0.1414, 0.3042, -0.0656)
H23: force (928, 247, -28); at (0.0194, 0.2727, -0.0114)
H24: force (-8, -263, 242); at (-0.1686, 0.3366, 0.3071)
H25: force (779, -107, 222); at (-0.0105, 0.3659, 0.2318)
H26: force (205, -685, 377); at (-0.1516, 0.4313, 0.1584)

# CC#C/C=C\C=C=O

Energy above the relaxed shape: 74.7 kJ/mol

C1: force (-1531, 31, -2863); at (-0.0083, -0.1690, 0.2621)
C2: force (383, -2268, 1710); at (-0.0314, -0.0563, 0.1581)
C3: force (65, -752, 1564); at (-0.0588, 0.0294, 0.0783)
C4: force (487, 1209, -2709); at (-0.0856, 0.1336, -0.0059)
C5: force (-167, 563, -1614); at (-0.0243, 0.1345, -0.1281)
C6: force (-2503, 1647, 2877); at (0.0708, 0.0344, -0.1854)
C7: force (-321, 652, 163); at (0.1208, 0.0377, -0.3023)
O8: force (1305, 28, -2997); at (0.1647, 0.0514, -0.4056)
H9: force (1926, 996, 352); at (-0.1120, -0.2212, 0.2742)
H10: force (-586, 885, 612); at (0.0612, -0.2459, 0.2178)
H11: force (-89, -358, 666); at (0.0340, -0.1193, 0.3473)
H12: force (202, -410, 82); at (-0.1536, 0.2156, 0.0176)
H13: force (169, -363, 846); at (-0.0512, 0.2127, -0.2026)
H14: force (660, -1858, 1312); at (0.0970, -0.0440, -0.1249)